Computed enthalpies of isomers (isolated molecules, 298.15 K)

C10H11NO5 (±1.1 kJ/mol)

| isomer | enthalpy above the lowest of these (kJ/mol) |
| --- | --- |
| O=C(c1ccoc1)[C@@H]1CCO[C@@H]([N+](=O)[O-])C1 | 0 |
| O=C(c1ccoc1)[C@@H]1CCO[C@H]([N+](=O)[O-])C1 | 12 |

C10H10N2S (±2 kJ/mol)

| isomer | enthalpy above the lowest of these (kJ/mol) |
| --- | --- |
| CSc1ccc2ccc(N)nc2c1 | 0 |
| Sc1c[nH]c(Cc2ccccc2)n1 | 49 |
| CSc1cc(-c2ccccc2)[nH]n1 | 100 |
| Sc1cc(Cc2ccccc2)[nH]n1 | 103 |

C4H7NO3 (±0.8 kJ/mol)

| isomer | enthalpy above the lowest of these (kJ/mol) |
| --- | --- |
| C/[N+]([O-])=C/CC(=O)O | 0 |
| C/[N+]([O-])=C\CC(=O)O | 38 |

C9H9NO4 (±3 kJ/mol)

| isomer | enthalpy above the lowest of these (kJ/mol) |
| --- | --- |
| CC(=O)Oc1cccnc1CC(=O)O | 0 |
| CC(=O)Oc1cccnc1OC(C)=O | 37 |
| N#C[C@@H]1[C@H]2CC[C@@](OC=O)(C(=O)O)[C@@H]12 | 111 |
| CC(=O)/C=N/OC(=O)Cc1ccco1 | 297 |
| O=CC[C@@H](O)c1ccc([N+](=O)[O-])cc1 | 357 |

C17H23N3S (±1.3 kJ/mol)

| isomer | enthalpy above the lowest of these (kJ/mol) |
| --- | --- |
| C#CN(Cc1cnccc1N)[C@@]12CCCCC[C@@H]1SCC2 | 0 |
| C#CN(Cc1cnccc1N)[C@@]12CCCCC[C@H]1SCC2 | 22 |

C10H18O3 (±2 kJ/mol)

| isomer | enthalpy above the lowest of these (kJ/mol) |
| --- | --- |
| C[C@@H](CC=O)OC(=O)CC(C)(C)C | 0 |
| C[C@@H](CCO)OC(=O)CC1CCC1 | 72 |
| CC[C@@]1(/C(O)=C/O)CCCCCO1 | 108 |
| COC[C@@H](CC1CCC1)OC(C)=O | 128 |
| COCCC(=O)O[C@@H](C)CC1CC1 | 135 |
| COC(CCC(C)=O)(OC)C1CC1 | 185 |

C11H18F3N5O3Si (±1.4 kJ/mol)

| isomer | enthalpy above the lowest of these (kJ/mol) |
| --- | --- |
| CNC[Si](C)(C)[C@@H](/C=N\O)OC(=O)c1c(C)nnn1C(F)(F)F | 0 |
| CNC[Si](C)(C)[C@@H](/C=N/O)OC(=O)c1c(C)nnn1C(F)(F)F | 14 |

C10H17N (±2 kJ/mol)

| isomer | enthalpy above the lowest of these (kJ/mol) |
| --- | --- |
| C=C(C)/C=C(\C1CC1)N(C)C | 0 |
| C=CC/C=C(\C1CC1)N(C)C | 16 |